## Computed geometry (isolated molecules, Å, at the energy minimum)

29
C13H16
H -1.233 -1.471 -2.038
C -0.343 1.508 0.075
H -3.924 -1.009 1.009
H -1.210 0.872 -0.049
C 2.002 1.910 -0.240
H 2.966 1.593 -0.618
C -0.465 2.727 0.729
H 2.755 3.759 0.546
H -0.402 -2.976 0.522
C -2.944 -1.293 0.652
H 2.020 -0.347 -1.522
H -1.429 3.041 1.104
C 0.753 -1.400 -0.173
H 2.776 -1.769 0.437
H 1.893 -0.685 1.497
H -1.594 -3.127 -1.653
H 1.558 -2.422 1.541
C 1.883 3.132 0.416
C 1.011 -0.250 -1.115
C 1.798 -1.586 0.888
H -3.628 -1.779 -1.258
H -2.116 -1.216 1.344
C 0.650 3.544 0.903
C -2.769 -1.721 -0.598
H 0.555 4.492 1.413
C -0.321 -2.197 -0.231
C -1.456 -2.139 -1.205
H 0.323 -0.278 -1.958
C 0.893 1.086 -0.419
SMILES: C=CC/C=C(/C)Cc1ccccc1

29
C13H16
C 1.432 -1.321 -3.286
H 1.555 -2.046 2.926
C 0.775 -1.968 -2.243
C -0.399 0.077 -1.691
H 0.968 -3.013 -2.046
H 0.114 2.898 0.433
H 0.758 1.897 1.744
H -2.317 0.283 -0.764
H -1.824 0.228 3.704
C -0.959 0.389 3.057
C -1.402 0.337 1.625
C 1.173 0.021 -3.532
C 0.101 -0.616 3.428
H 0.303 -0.708 4.490
H 0.640 -1.293 1.504
C -0.131 -1.272 -1.453
H -0.638 -1.776 -0.638
H -2.247 -0.310 1.409
C 0.362 1.877 0.732
C 0.262 0.714 -2.738
C -0.837 0.986 0.601
H 2.138 -1.860 -3.901
H 1.677 0.531 -4.341
H -0.590 1.386 3.310
H 1.157 1.535 0.067
H -1.565 1.803 -1.236
H 0.062 1.759 -2.935
C 0.800 -1.359 2.572
C -1.368 0.820 -0.801
SMILES: C=CC/C=C(\C)Cc1ccccc1

10
C4HBr2N3
C 1.570 1.031 -0.157
C -1.236 -0.958 0.374
N 0.824 -0.319 1.364
N 1.812 0.456 1.050
C -2.262 -1.580 0.385
Br -0.565 0.954 -2.174
Br 2.746 2.209 -0.962
C 0.362 0.593 -0.628
N -0.084 -0.252 0.345
H -3.167 -2.135 0.402
SMILES: C#Cn1nnc(Br)c1Br